Isomers (computed, gas phase, 298.15 K)

**C14H15N5 (±1.2 kJ/mol)**

isomer	enthalpy above the lowest of these (kJ/mol)
C=Cc1ncccc1/C=N\Cc1nccc(CN)n1	9.9
C=Cc1ncccc1/C=N/Cc1nccc(CN)n1	0.0

**C8H11NO4 (±2 kJ/mol)**

isomer	enthalpy above the lowest of these (kJ/mol)
CC(=O)ON1C[C@H](C(C)=O)CC1=O	113.5
O=C(O)[C@H](NCCO)c1ccco1	85.9
C=C[C@H](N/C=C\OC(C)=O)C(=O)O	84.8
O=C1NC(=O)[C@H](CCO)[C@H]1[C@@H]1CO1	57.2
NC(=O)C[C@H](O)[C@@H](O)c1ccco1	33.8
COC(=O)C/C=C/C(=O)CC(N)=O	8.6
CC(=O)C/C=C\C(=O)OCC(N)=O	0.8
CC(=O)OCC(=O)/C=C\CC(N)=O	0.0

**C15H27NO (±1.1 kJ/mol)**

isomer	enthalpy above the lowest of these (kJ/mol)
C1C[C@H]2[C@@H](CCCN3CCCC3)CCO[C@@H]2C1	20.9
C1C[C@H]2[C@H](CCCN3CCCC3)CCO[C@H]2C1	13.5
C1C[C@H]2[C@H](CCCN3CCCC3)CCO[C@@H]2C1	9.5
C1C[C@H]2[C@@H](CCCN3CCCC3)CCO[C@H]2C1	0.0

**C13H18F2N4O4 (±1.4 kJ/mol)**

isomer	enthalpy above the lowest of these (kJ/mol)
C[C@](F)(CC=O)N1CC[C@@H](F)[C@](COc2cnc[nH]2)([N+](=O)[O-])C1	14.1
C[C@](F)(CC=O)N1CC[C@H](F)[C@@](COc2cnc[nH]2)([N+](=O)[O-])C1	10.6
C[C@](F)(CC=O)N1CC[C@H](F)[C@](COc2cnc[nH]2)([N+](=O)[O-])C1	6.2
C[C@](F)(CC=O)N1CC[C@@H](F)[C@@](COc2cnc[nH]2)([N+](=O)[O-])C1	0.0

**C5H11NO2 (±0.8 kJ/mol)**

isomer	enthalpy above the lowest of these (kJ/mol)
C/N=C(/CCO)OC	4.6
C/N=C(\CCO)OC	0.0

**C10H19NO2 (±2 kJ/mol)**

isomer	enthalpy above the lowest of these (kJ/mol)
COC(=O)C1CCN(C(C)C)CC1	46.9
CN(C)[C@H]1C[C@H](C(C)(C)C)C(=O)O1	28.9
C[C@H]1CCC[C@@H]([C@@H](CO)NC=O)C1	0.0